## Tautomeric equilibria (computed, isolated molecules, 298.15 K, machine-learned potential, ±0.6 kcal/mol)

| tautomer A | tautomer B | ΔH (A to B) (kcal/mol) | ΔG (A to B) (kcal/mol) |
| --- | --- | --- | --- |
| CC(=O)OC1CC1C=CC(F)(F)F | C=C(O)OC1CC1C=CC(F)(F)F | 24.6 | 25.0 |